## Isomers (computed, gas phase, 298.15 K)

### C11H13NO (±2 kJ/mol)

isomer: relative enthalpy (kJ/mol)
- Cc1ccc(/C=C/C=N/CO)cc1: 0
- OCC/C=C/C=N/c1ccccc1: 18
- OC/N=C/C=C/Cc1ccccc1: 22
- CO/C=C/C=N\c1ccc(C)cc1: 41
- CO/C=C/C=N/Cc1ccccc1: 57
- COC/C=C/C=N/c1ccccc1: 66
- CC/C=C/C=N/Oc1ccccc1: 131
- C(=C\C1CCC1)/C=N/c1ccco1: 136

### C5H8BrNO2 (±0.8 kJ/mol)

- C/N=C(\CBr)CC(=O)O: 0
- C/N=C(/CBr)CC(=O)O: 2

### C5H10OS2 (±0.8 kJ/mol)

- C=C[C@@H](SC)[S@@](C)=O: 0
- C=C[C@@H](SC)[S@](C)=O: 1

### C4H5NO2 (±0.7 kJ/mol)

- C=C/C=N/C(=O)O: 0
- C=C/C=N\C(=O)O: 6

### C11H17NO (±1 kJ/mol)

- C=C[C@@H](N/C=C\[C@@H]1CO1)C1CCC1: 0
- C=C[C@@H](N/C=C\[C@H]1CO1)C1CCC1: 4
- C=C[C@@H](N/C=C/[C@H]1CO1)C1CCC1: 6
- C=C[C@@H](N/C=C/[C@@H]1CO1)C1CCC1: 11

### C10H16O4 (±1 kJ/mol)

- COC(=O)[C@@H]1CCC[C@@H](OC(C)=O)C1: 0
- COC(=O)[C@@H]1CCC[C@H](OC(C)=O)C1: 0

### C10H10ClNO (±1 kJ/mol)

- NC(=O)c1cccc(/C=C/CCl)c1: 0
- NC(=O)c1cccc(/C=C\CCl)c1: 1

### C12H15N (±1 kJ/mol)

- C=CC/C(C)=C\c1ccc(N)cc1: 0
- C=CC/C(C)=C/c1ccc(N)cc1: 3